## Computed effects of one substituent (gas phase, 298.15 K, from a machine-learned potential, ±0.4 kcal/mol)

### Bond dissociation enthalpy

substituent: molecule, product, bond dissociation enthalpy (kcal/mol)
4-(trifluoromethyl)phenyl: COCC=C=Cc1ccc(C(F)(F)F)cc1, COC[C]=C=Cc1ccc(C(F)(F)F)cc1 + [H], 83.6
amino: COCC=C=CN, COC[C]=C=CN + [H], 84.5
hydroxy: COCC=C=CO, COC[C]=C=CO + [H], 86.0
phenoxy: COCC=C=COc1ccccc1, COC[C]=C=COc1ccccc1 + [H], 87.6
fluoro: COCC=C=CF, COC[C]=C=CF + [H], 88.1
oxiranyl: COCC=C=CC1CO1, COC[C]=C=CC1CO1 + [H], 88.8
cyclobutyl: COCC=C=CC1CCC1, COC[C]=C=CC1CCC1 + [H], 89.1
methyl: CC=C=CCOC, CC=C=[C]COC + [H], 89.5
H: C=C=CCOC, C=C=[C]COC + [H], 90.0

### Deprotonation enthalpy

substituent: molecule, product, deprotonation enthalpy (kcal/mol)
nitro: CSSC[N+](=O)[O-], CSS[CH-][N+](=O)[O-], 338.8
formyl: CSSCC=O, CSS[CH-]C=O, 342.2
carboxy: CSSCC(=O)O, CSS[CH-]C(=O)O, 344.6
methylsulfonyl: CSSCS(C)(=O)=O, CSS[CH-]S(C)(=O)=O, 345.4
cyano: CSSCC#N, CSS[CH-]C#N, 346.1
acetyl: CSSCC(C)=O, CSS[CH-]C(C)=O, 347.0
methoxycarbonyl: COC(=O)CSSC, COC(=O)[CH-]SSC, 349.8
carbamoyl: CSSCC(N)=O, CSS[CH-]C(N)=O, 350.2
methylsulfinyl: CSSCS(C)=O, CSS[CH-]S(C)=O, 351.4